**Geometry and vibrations (computed, gas phase, Å, at the energy minimum)**

CP(C)[C@]1(C(=O)O)CCS[C@H]1C#N, C8H12NO2PS:

Harmonic vibrations (cm^-1): 54, 71, 86, 112, 144, 160, 172, 190, 206, 218, 242, 252, 286, 304, 309, 354, 424, 464, 505, 548, 575, 659, 674, 690, 707, 729, 764, 786, 831, 868, 873, 891, 914, 970, 989, 993, 1043, 1046, 1130, 1150, 1190, 1220, 1231, 1300, 1314, 1327, 1333, 1348, 1371, 1463, 1471, 1482, 1486, 1487, 1501, 1804, 2281, 3032, 3036, 3060, 3085, 3112, 3118, 3120, 3122, 3133, 3136, 3145, 3760
Zero-point energy: 121.3 kcal/mol
Entropy at 298.15 K (vibrations below 60 cm^-1 counted as 60): 498.2 J/(mol K)
Rotational constants (GHz): 0.811, 0.639, 0.501

25
CP(C)[C@]1(C(=O)O)CCS[C@H]1C#N C8H12NO2PS
O -1.97 0.37 -1.16
H -1.05 1.40 2.32
C 2.67 0.32 0.03
S 1.97 1.94 0.50
P -0.04 -0.61 1.39
C 1.62 -0.39 -0.83
C 0.34 2.20 -1.66
N 0.33 2.61 -2.74
H -1.92 -1.95 0.49
H 1.71 -1.48 -0.74
O -0.75 -1.28 -2.06
H 3.59 0.47 -0.52
H -0.36 -2.78 0.33
C -0.84 -0.36 -1.30
H -0.42 2.09 0.28
H -2.22 0.54 1.29
H 2.87 -0.23 0.95
H -1.81 -0.08 2.90
C 0.24 0.09 -0.36
C -0.96 -2.14 0.97
C 0.37 1.63 -0.31
H -1.13 -2.67 1.91
H 1.74 -0.13 -1.88
C -1.42 0.42 2.01
H -2.59 0.03 -1.82

CSCN(C)c1ccnc2cc(C)ccc12, C13H16N2S:

Harmonic vibrations (cm^-1): 38, 56, 74, 92, 106, 140, 161, 169, 197, 229, 254, 280, 291, 299, 338, 385, 436, 464, 477, 506, 514, 527, 586, 639, 669, 695, 709, 721, 746, 799, 839, 843, 850, 888, 909, 933, 967, 976, 978, 993, 1017, 1027, 1054, 1067, 1100, 1153, 1156, 1177, 1191, 1218, 1233, 1276, 1284, 1316, 1344, 1360, 1369, 1390, 1416, 1423, 1449, 1460, 1472, 1474, 1480, 1492, 1493, 1495, 1507, 1529, 1548, 1612, 1630, 1674, 3001, 3038, 3046, 3075, 3092, 3101, 3132, 3136, 3138, 3144, 3149, 3159, 3172, 3191, 3204, 3220
Zero-point energy: 166.8 kcal/mol
Entropy at 298.15 K (vibrations below 60 cm^-1 counted as 60): 519.3 J/(mol K)
Rotational constants (GHz): 0.787, 0.333, 0.301

32
CSCN(C)c1ccnc2cc(C)ccc12 C13H16N2S
S 0.06 -3.44 -0.61
H 1.75 -1.61 2.31
H -1.48 -1.62 -0.64
C 0.98 1.41 0.13
C -1.57 1.95 -0.86
H 1.58 -1.60 -1.05
H 0.12 4.66 -2.11
C -0.77 4.03 -2.04
C 1.47 -0.77 1.70
H -2.20 0.19 0.16
H -0.38 -1.96 3.35
C 2.44 0.21 1.41
H -2.04 -2.96 0.37
C -0.08 0.51 0.38
H -2.57 2.18 -1.22
C 0.97 -2.27 -1.64
H 1.60 -2.86 -2.30
C -0.59 -2.54 2.45
N -0.79 -1.63 1.34
H 3.43 0.10 1.82
H -1.51 -3.10 2.61
H 0.22 -3.25 2.28
H -1.58 4.63 -1.62
C 0.74 2.56 -0.68
C -0.51 2.83 -1.18
H 1.58 3.21 -0.86
H 0.28 -1.69 -2.25
N 2.24 1.25 0.63
C 0.21 -0.66 1.16
C -1.37 0.83 -0.11
H -1.06 3.74 -3.04
C -1.18 -2.33 0.13

CC(=O)NCOC(=O)c1cccc(N)c1, C10H12N2O3:

Harmonic vibrations (cm^-1): 24, 32, 33, 61, 83, 124, 138, 181, 227, 233, 286, 320, 340, 377, 426, 436, 488, 512, 532, 540, 584, 621, 634, 648, 692, 699, 774, 814, 826, 878, 901, 921, 931, 986, 993, 1009, 1014, 1059, 1087, 1108, 1120, 1141, 1178, 1183, 1255, 1286, 1337, 1341, 1346, 1355, 1405, 1443, 1478, 1484, 1494, 1497, 1533, 1544, 1643, 1653, 1671, 1762, 1768, 3058, 3114, 3135, 3163, 3174, 3194, 3198, 3201, 3221, 3571, 3651, 3674
Zero-point energy: 135.6 kcal/mol
Entropy at 298.15 K (vibrations below 60 cm^-1 counted as 60): 509.8 J/(mol K)
Rotational constants (GHz): 1.185, 0.282, 0.254

27
CC(=O)NCOC(=O)c1cccc(N)c1 C10H12N2O3
C -1.22 -0.55 -0.69
H -0.92 1.35 2.76
H 0.58 0.44 3.16
H -1.84 -3.12 -3.49
H 0.64 -4.02 -1.03
H 3.17 3.90 2.29
O -1.45 1.59 0.35
C 2.92 3.23 1.47
C -1.66 -2.40 -2.70
C -2.29 -1.16 -2.74
C -0.58 -1.79 -0.64
O -0.20 0.02 1.36
C -2.08 -0.23 -1.74
C 2.20 2.03 2.04
N -0.20 -3.98 -1.59
C -0.79 -2.72 -1.66
H -0.07 -4.43 -2.48
C -0.99 0.47 0.37
H 3.84 2.90 1.01
O 2.79 1.11 2.57
H -2.56 0.74 -1.75
H 2.31 3.77 0.75
H 0.08 -2.02 0.18
H -2.96 -0.93 -3.56
H 0.39 2.77 1.39
C 0.04 0.99 2.40
N 0.84 2.07 1.96